## Conformers of CC(C)(C)[C@H]1CC[C@H](C2CC2)[C@H](C(=O)O)C1 (computed, gas phase, atoms numbered as in the SMILES, hydrogens last, ±0.1 kcal/mol)

conformer	shape	energy above the lowest (kcal/mol)
1	C1-C2-C5-C6 176°; C7-C8-C9-C10 156°; C8-C12-C13-O14 -14°; C12-C13-O15-H38 179°; C2 on C5 equatorial; C9 on C8 equatorial; C13 on C12 axial	0.00
2	C1-C2-C5-C6 176°; C7-C8-C9-C10 155°; C8-C12-C13-O14 143°; C12-C13-O15-H38 -178°; C2 on C5 equatorial; C9 on C8 equatorial; C13 on C12 axial	1.84
3	C1-C2-C5-C6 61°; C7-C8-C9-C10 38°; C8-C12-C13-O14 113°; C12-C13-O15-H38 -180°; C2 on C5 equatorial; C9 on C8 equatorial; C13 on C12 axial	3.18
4	C1-C2-C5-C6 58°; C7-C8-C9-C10 164°; C8-C12-C13-O14 -112°; C12-C13-O15-H38 -5°; C2 on C5 equatorial; C9 on C8 equatorial; C13 on C12 axial	3.74